**Vibrations (calculated, gas phase, harmonic)**

**C=CC/C=C\OCC=C, C8H12O**

Vibrational wavenumbers, cm⁻¹: 33, 43, 92, 120, 160, 220, 226, 280, 373, 425, 542, 557, 586, 626, 701, 760, 893, 907, 933, 939, 952, 955, 966, 1015, 1025, 1040, 1047, 1087, 1125, 1180, 1232, 1280, 1314, 1325, 1327, 1350, 1403, 1436, 1451, 1453, 1481, 1500, 1689, 1697, 1726, 3004, 3027, 3075, 3085, 3143, 3149, 3152, 3154, 3161, 3193, 3239, 3249
Zero-point energy: 113.1 kcal/mol
Entropy at 298.15 K (vibrations below 60 cm^-1 counted as 60): 416.2 J/(mol K)
Rotational constants (GHz): 2.600, 0.990, 0.801

**C[C@@H](C(=O)O)[C@@H](C)c1ncc(C(F)F)nn1, C9H11F2N3O2**

Vibrational wavenumbers, cm⁻¹: 20, 34, 40, 61, 73, 105, 140, 173, 201, 210, 229, 262, 288, 320, 324, 367, 380, 407, 502, 538, 575, 594, 614, 639, 652, 698, 757, 789, 827, 840, 862, 920, 974, 978, 1036, 1073, 1082, 1094, 1099, 1105, 1122, 1140, 1161, 1203, 1250, 1278, 1298, 1305, 1340, 1358, 1381, 1390, 1396, 1409, 1418, 1430, 1470, 1506, 1508, 1511, 1524, 1579, 1617, 1807, 3041, 3047, 3070, 3087, 3121, 3127, 3135, 3136, 3145, 3185, 3773
Zero-point energy: 128.9 kcal/mol
Entropy at 298.15 K (vibrations below 60 cm^-1 counted as 60): 527.9 J/(mol K)
Rotational constants (GHz): 1.118, 0.275, 0.246

**C[C@H](C(=O)O)[C@@H](C)c1ncc(C(F)F)nn1, C9H11F2N3O2**

Vibrational wavenumbers, cm⁻¹: 15, 30, 42, 45, 49, 121, 147, 182, 191, 220, 228, 240, 258, 286, 335, 369, 382, 430, 508, 529, 568, 608, 620, 626, 655, 707, 774, 798, 825, 854, 864, 914, 975, 984, 1033, 1066, 1071, 1087, 1100, 1103, 1132, 1136, 1155, 1205, 1241, 1264, 1297, 1318, 1344, 1368, 1382, 1387, 1392, 1409, 1413, 1428, 1469, 1503, 1509, 1514, 1515, 1573, 1613, 1811, 3043, 3044, 3082, 3096, 3122, 3126, 3133, 3136, 3138, 3188, 3769
Zero-point energy: 128.8 kcal/mol
Entropy at 298.15 K (vibrations below 60 cm^-1 counted as 60): 529.6 J/(mol K)
Rotational constants (GHz): 1.557, 0.217, 0.210

**C#CCNS(=O)(=O)c1cccc(SC)c1, C10H11NO2S2**

Vibrational wavenumbers, cm⁻¹: 11, 39, 48, 54, 110, 118, 175, 194, 223, 228, 258, 289, 313, 316, 345, 368, 414, 436, 471, 491, 554, 561, 598, 628, 647, 678, 683, 696, 749, 798, 802, 842, 901, 926, 933, 977, 990, 997, 1011, 1017, 1104, 1112, 1119, 1148, 1188, 1206, 1264, 1300, 1340, 1361, 1370, 1400, 1444, 1462, 1477, 1486, 1493, 1503, 1616, 1628, 2175, 3046, 3074, 3120, 3138, 3151, 3180, 3199, 3215, 3228, 3458, 3574
Zero-point energy: 122.2 kcal/mol
Entropy at 298.15 K (vibrations below 60 cm^-1 counted as 60): 520.3 J/(mol K)
Rotational constants (GHz): 0.724, 0.363, 0.331

**COC(=O)CC(=O)c1cccc(OC(C)=O)c1, C12H12O5**

Vibrational wavenumbers, cm⁻¹: 18, 28, 29, 54, 58, 87, 96, 119, 144, 157, 174, 198, 270, 287, 312, 357, 395, 415, 434, 493, 514, 542, 547, 597, 634, 662, 678, 699, 750, 784, 820, 866, 871, 926, 933, 958, 971, 999, 1018, 1031, 1059, 1071, 1077, 1118, 1166, 1186, 1189, 1218, 1225, 1248, 1280, 1305, 1307, 1337, 1349, 1410, 1464, 1479, 1480, 1482, 1488, 1497, 1507, 1522, 1635, 1655, 1746, 1796, 1825, 3068, 3068, 3085, 3143, 3147, 3151, 3185, 3186, 3195, 3208, 3218, 3222
Zero-point energy: 140.0 kcal/mol
Entropy at 298.15 K (vibrations below 60 cm^-1 counted as 60): 556.9 J/(mol K)
Rotational constants (GHz): 1.081, 0.213, 0.204

**N#Cc1ccc(N2C[C@@H]2C(F)F)cc1, C10H8F2N2**

Vibrational wavenumbers, cm⁻¹: 46, 50, 63, 94, 131, 165, 213, 271, 311, 373, 399, 412, 468, 503, 528, 555, 564, 597, 655, 685, 740, 807, 843, 860, 889, 954, 971, 979, 987, 1035, 1070, 1112, 1125, 1131, 1141, 1152, 1190, 1206, 1220, 1223, 1306, 1320, 1335, 1372, 1381, 1445, 1488, 1526, 1550, 1614, 1657, 2279, 3109, 3125, 3155, 3192, 3194, 3211, 3212, 3222
Zero-point energy: 102.1 kcal/mol
Entropy at 298.15 K (vibrations below 60 cm^-1 counted as 60): 461.1 J/(mol K)
Rotational constants (GHz): 2.156, 0.288, 0.262